Calculated positions (bohr), relaxed positions (bohr), forces (hartree/bohr, ±0.00018) and work on the way back, half of force times distance (hartree), a distorted molecule. Atoms in the order of the SMILES, hydrogens last

# CC(=O)N[C@@H]1N[C@H]1OC(C)=O

C1: at (6.918, 0.581, -2.028); relaxed (7.070, 0.546, -2.059); force (0.0887, 0.0017, -0.0214); work (0.0070)
C2: at (4.244, 0.564, -2.093); relaxed (4.225, 0.510, -2.182); force (-0.0156, -0.0530, -0.1190); work (0.0069)
O3: at (3.121, -0.423, -4.061); relaxed (3.076, -0.434, -3.937); force (0.0211, 0.0362, 0.0785); work (0.0042)
N4: at (3.253, 1.678, -0.184); relaxed (3.009, 1.612, -0.195); force (-0.1436, -0.0006, 0.0072); work (0.0175)
C5: at (0.392, 1.788, -0.145); relaxed (0.334, 1.782, -0.129); force (0.0017, 0.0004, -0.0174); work (-0.0002)
N6: at (-0.625, 3.423, 1.918); relaxed (-0.656, 3.435, 1.855); force (0.0387, -0.0390, -0.0001); work (-0.0008)
C7: at (-1.249, 0.768, 1.841); relaxed (-1.185, 0.753, 1.965); force (0.0335, -0.0281, 0.0606); work (0.0050)
O8: at (-3.749, 0.009, 1.452); relaxed (-3.701, 0.110, 1.405); force (0.0129, 0.0267, -0.0182); work (0.0021)
C9: at (-4.131, -2.522, 1.334); relaxed (-4.197, -2.413, 1.398); force (-0.0863, 0.0600, -0.0051); work (0.0060)
C10: at (-6.816, -3.012, 0.663); relaxed (-6.895, -2.893, 0.697); force (-0.0336, 0.0355, 0.0121); work (0.0036)
O11: at (-2.698, -4.033, 1.883); relaxed (-2.640, -3.980, 1.899); force (0.0840, -0.0744, 0.0219); work (0.0006)
H12: at (7.875, 1.557, -3.668); relaxed (7.782, 1.552, -3.705); force (-0.0196, -0.0068, 0.0147); work (0.0007)
H13: at (7.766, -1.284, -2.100); relaxed (7.747, -1.392, -2.165); force (-0.0073, -0.0076, -0.0018); work (0.0005)
H14: at (7.717, 1.398, -0.351); relaxed (7.795, 1.427, -0.352); force (0.0010, 0.0084, 0.0102); work (0.0002)
H15: at (4.006, 2.506, 1.259); relaxed (3.978, 2.477, 1.187); force (0.0262, 0.0141, 0.0250); work (-0.0015)
H16: at (-0.694, 1.626, -1.996); relaxed (-0.527, 1.784, -1.981); force (0.0311, 0.0142, 0.0192); work (0.0039)
H17: at (-1.985, 4.345, 1.194); relaxed (-2.194, 4.393, 1.238); force (-0.0502, 0.0412, -0.0222); work (0.0057)
H18: at (-0.367, -0.272, 3.465); relaxed (-0.359, -0.303, 3.501); force (-0.0100, 0.0083, -0.0198); work (-0.0005)
H19: at (-7.242, -4.974, 0.824); relaxed (-7.252, -4.909, 0.722); force (-0.0012, -0.0120, -0.0077); work (0.0000)
H20: at (-7.181, -2.131, -1.157); relaxed (-7.261, -2.131, -1.178); force (-0.0006, -0.0108, -0.0072); work (0.0001)
H21: at (-8.258, -1.943, 1.889); relaxed (-8.141, -1.930, 2.019); force (0.0290, -0.0143, -0.0096); work (0.0010)

Sum of the work: 0.0620 hartree. Energy above the relaxed shape: 0.0625 hartree